## Computed conformers (gas phase, atoms numbered as in the SMILES, hydrogens last, ±0.004 eV)

### C[C@@]1(O)[C@H](CN[C@@H]2CC[C@@H]3CCC[C@H]32)[C@@H]1N

conformer: shape, energy above the lowest (eV)
- 1: C1-C2-O3-H20 -146°; C2-C4-C5-N6 -134°; C4-C5-N6-C7 -176°; C5-N6-C7-C8 -72°; C4-C15-N16-H39 178°; hydrogen bond O3-H···N16 2.04 Å, 0.000
- 2: C1-C2-O3-H20 -145°; C2-C4-C5-N6 -133°; C4-C5-N6-C7 180°; C5-N6-C7-C8 -179°; C4-C15-N16-H39 177°; hydrogen bond O3-H···N16 2.04 Å, 0.022
- 3: C1-C2-O3-H20 -147°; C2-C4-C5-N6 73°; C4-C5-N6-C7 -177°; C5-N6-C7-C8 -71°; C4-C15-N16-H39 70°; hydrogen bond O3-H···N16 2.07 Å, 0.057
- 4: C1-C2-O3-H20 -147°; C2-C4-C5-N6 76°; C4-C5-N6-C7 -180°; C5-N6-C7-C8 -179°; C4-C15-N16-H39 -172°; hydrogen bond O3-H···N16 2.07 Å, 0.064

### C=CC[C@@H](C=C)O/C=C/C(F)F

- 1: C1-C2-C3-C4 -118°; C2-C3-C4-C5 66°; C3-C4-C5-C6 114°; C3-C4-O7-C8 157°; C4-O7-C8-C9 6°, 0.000
- 2: C1-C2-C3-C4 -121°; C2-C3-C4-C5 172°; C3-C4-C5-C6 111°; C3-C4-O7-C8 157°; C4-O7-C8-C9 7°, 0.029
- 3: C1-C2-C3-C4 116°; C2-C3-C4-C5 64°; C3-C4-C5-C6 -108°; C3-C4-O7-C8 162°; C4-O7-C8-C9 2°, 0.031
- 4: C1-C2-C3-C4 125°; C2-C3-C4-C5 -58°; C3-C4-C5-C6 127°; C3-C4-O7-C8 80°; C4-O7-C8-C9 0°, 0.040
- 5: C1-C2-C3-C4 119°; C2-C3-C4-C5 71°; C3-C4-C5-C6 -114°; C3-C4-O7-C8 82°; C4-O7-C8-C9 -2°, 0.061

### C=CC[C@@H](C=C)O/C=C\C(F)F

- 1: C1-C2-C3-C4 117°; C2-C3-C4-C5 64°; C3-C4-C5-C6 -119°; C3-C4-O7-C8 170°; C4-O7-C8-C9 -177°, 0.000
- 2: C1-C2-C3-C4 -119°; C2-C3-C4-C5 67°; C3-C4-C5-C6 -120°; C3-C4-O7-C8 171°; C4-O7-C8-C9 -178°, 0.013
- 3: C1-C2-C3-C4 124°; C2-C3-C4-C5 -61°; C3-C4-C5-C6 116°; C3-C4-O7-C8 160°; C4-O7-C8-C9 175°, 0.024
- 4: C1-C2-C3-C4 2°; C2-C3-C4-C5 170°; C3-C4-C5-C6 112°; C3-C4-O7-C8 160°; C4-O7-C8-C9 -170°, 0.030
- 5: C1-C2-C3-C4 3°; C2-C3-C4-C5 172°; C3-C4-C5-C6 -122°; C3-C4-O7-C8 166°; C4-O7-C8-C9 -161°, 0.032